**Bonds broken and formed, calculated (gas phase, 298.15 K, bond dissociation enthalpies in kcal/mol, ±0.5 kcal/mol)**

Fc1cocc1C1CC1 + O -> Oc1cocc1C1CC1 + F: ΔH -4.4 kcal/mol
  broken: C-F in Fc1cocc1C1CC1 126.6, O-H in O 118.6
  formed: C-O in Oc1cocc1C1CC1 113.3, F-H in F 136.3

Fc1cocc1Cc1ccccc1 + [H][H] -> Fc1ccoc1 + Cc1ccccc1: ΔH -7.8 kcal/mol
  broken: C-C in Fc1cocc1Cc1ccccc1 99.1, H-H in [H][H] 104.1
  formed: C-H in Fc1ccoc1 121.5, C-H in Cc1ccccc1 89.5

N#Cc1ccoc1 + F -> Fc1ccoc1 + C#N: ΔH 23.2 kcal/mol
  broken: C-C in N#Cc1ccoc1 140.3, F-H in F 136.3
  formed: C-F in Fc1ccoc1 127.1, C-H in C#N 126.3